Distorted molecules, calculated positions (Å) and forces (kcal/mol/Å, ±0.2). Atoms in the order of the SMILES, hydrogens last

# O=C[C@H]1O[C@@H]1CO

Energy above the relaxed shape: 6.8 kcal/mol

{"atoms": ["O", "C", "C", "O", "C", "C", "O", "H", "H", "H", "H", "H", "H"],
 "positions": [[2.385, 0.51, -2.073], [1.241, 0.865, -1.696], [0.797, 0.404, -0.313], [-0.214, 1.278, 0.225], [-0.602, -0.023, -0.2], [-1.038, -0.95, 0.903], [-0.234, -0.827, 2.05], [0.588, 1.425, -2.236], [1.522, 0.029, 0.396], [-1.213, -0.034, -1.098], [-0.96, -1.982, 0.564], [-2.09, -0.748, 1.131], [-0.237, 0.102, 2.298]],
 "forces": [[-67.6, 28.3, 6.4], [123.3, -85.9, 61.3], [-9.3, 15.9, -28.0], [-3.5, -0.1, 5.7], [-0.3, -0.3, 1.3], [-1.3, 0.0, -0.2], [0.4, 0.5, 0.2], [-44.7, 41.0, -42.4], [3.0, 1.4, -4.5], [-0.3, -0.4, 0.2], [0.0, 0.1, 0.0], [0.4, -0.2, 0.1], [0.0, -0.3, -0.2]]}

# C#CCC(=C=O)OC(C)=O

Energy above the relaxed shape: 14.1 kcal/mol

{"atoms": ["C", "C", "C", "C", "C", "O", "O", "C", "C", "O", "H", "H", "H", "H", "H", "H"],
 "positions": [[0.587, -2.642, 2.008], [-0.188, -1.746, 1.794], [-1.127, -0.653, 1.524], [-0.554, 0.31, 0.638], [-0.309, 1.649, 1.169], [-0.25, 2.609, 1.828], [-0.18, 0.038, -0.602], [0.403, 0.994, -1.332], [0.746, 0.55, -2.716], [0.591, 2.097, -0.873], [1.272, -3.429, 2.201], [-2.012, -1.054, 1.026], [-1.463, -0.221, 2.467], [1.686, 1.005, -3.011], [0.804, -0.532, -2.776], [-0.031, 0.901, -3.394]],
 "forces": [[1.4, -1.1, 0.1], [-2.4, -7.3, 5.3], [-16.1, -44.2, 7.9], [28.3, 180.3, 66.9], [-13.9, -87.0, -34.7], [-1.9, -7.1, -3.6], [8.4, -32.6, -49.2], [0.8, 1.9, 1.3], [-1.2, -0.5, 0.9], [-1.9, -0.9, 3.7], [0.2, 0.2, -0.2], [-4.4, -7.2, 5.4], [2.3, 5.3, -3.9], [0.0, 0.1, 0.1], [0.1, 0.0, 0.1], [0.1, 0.0, -0.1]]}